Computed positions (Å), a relaxed molecule. Atoms in the order of the SMILES, hydrogens last

**C[C@H]1NC(=O)[C@H]1c1ccccc1**

Angles: C1–C2–N3 115°, C1–C2–C6 117°, N3–C2–C6 87°, C2–N3–C4 96°, N3–C4–O5 133°, N3–C4–C6 92°, O5–C4–C6 136°, C2–C6–C4 85°, C2–C6–C7 118°, C4–C6–C7 118°, C6–C7–C8 123°, C6–C7–C12 119°, C8–C7–C12 119°, C7–C8–C9 120°, C8–C9–C10 121°, C9–C10–C11 119°, C10–C11–C12 120°, C7–C12–C11 121°

atom x y z
C1 -1.05 1.52 1.30
C2 -0.23 0.48 2.03
N3 -0.99 -0.67 2.53
C4 -0.35 -1.61 1.77
O5 -0.49 -2.80 1.66
C6 0.58 -0.54 1.15
C7 0.56 -0.37 -0.33
C8 -0.27 -1.12 -1.16
C9 -0.28 -0.90 -2.53
C10 0.53 0.08 -3.10
C11 1.37 0.83 -2.28
C12 1.39 0.60 -0.91
H13 -1.73 2.01 1.99
H14 -1.64 1.05 0.51
H15 -0.41 2.27 0.85
H16 0.39 0.94 2.80
H17 -1.71 -0.75 3.23
H18 1.60 -0.67 1.52
H19 -0.89 -1.89 -0.73
H20 -0.93 -1.49 -3.16
H21 0.51 0.25 -4.16
H22 2.01 1.59 -2.71
H23 2.05 1.19 -0.28